Electron affinities of radicals (computed, gas phase, 298.15 K, machine-learned potential, ±0.5 kcal/mol):

radical: anion, electron affinity (kcal/mol)
- O=C1OC[C]1c1ccc(Cl)cc1: O=C1OC[C-]1c1ccc(Cl)cc1, 54.4
- O=C1OC[C]1c1ccc([N+](=O)[O-])cc1: O=C1OC[C-]1c1ccc([N+](=O)[O-])cc1, 69.0
- O=C1OC[C]1c1ccco1: O=C1OC[C-]1c1ccco1, 45.3
- O=C1OC[C]1c1cccs1: O=C1OC[C-]1c1cccs1, 47.6
- O=C1OC[C]1c1ccncc1: O=C1OC[C-]1c1ccncc1, 60.8
- O=C[C]1COC1=O: O=C[C-]1COC1=O, 73.2
- [C]#CC1COC(=O)C1C(N)=O: [C-]#CC1COC(=O)C1C(N)=O, 79.0
- C#CC1COC(=O)[C]1C(N)=O: C#CC1COC(=O)[C-]1C(N)=O, 67.9
- C#CC1COC(=O)C1C([NH])=O: C#CC1COC(=O)C1C([NH-])=O, 79.7
- [C]#CC1COC(=O)C1C1CO1: [C-]#CC1COC(=O)C1C1CO1, 83.5
- C#CC1COC(=O)[C]1C1CO1: C#CC1COC(=O)[C-]1C1CO1, 53.1